Computed positions (Å) and forces (meV/Å, ±9), a distorted molecule. Atoms in the order of the SMILES, hydrogens last

C=CCCC(=O)[C@H](O)c1ccc([N+](=O)[O-])cc1

Energy above the relaxed shape: 421 meV

C1: at (1.410, 1.875, -0.311); force (-654, 671, -109)
C2: at (2.675, 1.573, -0.151); force (1091, -1626, 1264)
C3: at (3.153, 0.292, 0.564); force (-789, 1173, -790)
C4: at (2.089, -0.725, 0.873); force (-1231, 874, 1110)
C5: at (1.569, -1.471, -0.289); force (466, -464, -2606)
O6: at (2.190, -1.547, -1.364); force (-1174, -55, 1802)
C7: at (0.197, -2.199, -0.206); force (25, 1756, -735)
O8: at (-0.004, -2.991, -1.317); force (1415, -93, -1173)
C9: at (-0.892, -1.140, -0.105); force (110, 521, -329)
C10: at (-1.392, -0.719, 1.126); force (-385, 5, 374)
C11: at (-2.363, 0.291, 1.225); force (864, -331, -621)
C12: at (-2.784, 0.902, 0.049); force (-21, -339, 525)
N13: at (-3.810, 1.953, 0.156); force (-90, 463, 1409)
O14: at (-4.154, 2.509, -0.867); force (-179, 39, -232)
O15: at (-4.230, 2.249, 1.300); force (557, -558, -1532)
C16: at (-2.296, 0.514, -1.190); force (-291, -230, -535)
C17: at (-1.341, -0.518, -1.270); force (-1244, 1203, 1293)
H18: at (1.186, 2.803, -0.777); force (-396, 556, -372)
H19: at (0.571, 1.307, 0.052); force (4, -293, -10)
H20: at (3.473, 2.237, -0.464); force (-170, -22, -143)
H21: at (3.830, -0.172, -0.099); force (1059, -557, -681)
H22: at (3.693, 0.560, 1.452); force (237, 136, 509)
H23: at (1.225, -0.272, 1.433); force (751, -415, -461)
H24: at (2.488, -1.478, 1.535); force (210, -366, 384)
H25: at (0.142, -2.733, 0.695); force (180, -1189, 1317)
H26: at (0.787, -2.804, -1.910); force (-1129, -290, 857)
H27: at (-1.048, -1.228, 2.027); force (-117, 223, -150)
H28: at (-2.738, 0.645, 2.160); force (-182, -37, 377)
H29: at (-2.746, 0.972, -2.081); force (505, -207, 414)
H30: at (-1.010, -0.800, -2.220); force (578, -549, -1157)